Effects of one substituent, calculated (isolated molecules, 298.15 K, from a machine-learned potential, ±0.02 eV)

Bond dissociation enthalpy

substituent: molecule, product, bond dissociation enthalpy (eV)
H: COc1ccc(C2C=CCC2)cc1, COc1ccc([C]2C=CCC2)cc1 + [H], 3.281
fluoro: COc1ccc(C2CCC=C2F)cc1, COc1ccc([C]2CCC=C2F)cc1 + [H], 3.317
fluoromethyl: COc1ccc(C2CCC=C2CF)cc1, COc1ccc([C]2CCC=C2CF)cc1 + [H], 3.419
methoxymethyl: COCC1=CCCC1c1ccc(OC)cc1, COCC1=CCC[C]1c1ccc(OC)cc1 + [H], 3.440
ethyl: CCC1=CCCC1c1ccc(OC)cc1, CCC1=CCC[C]1c1ccc(OC)cc1 + [H], 3.456
dimethylamino: COc1ccc(C2CCC=C2N(C)C)cc1, COc1ccc([C]2CCC=C2N(C)C)cc1 + [H], 3.459
mercapto: COc1ccc(C2CCC=C2S)cc1, COc1ccc([C]2CCC=C2S)cc1 + [H], 3.504

Hydrogenation of the C#C bond to C=C with [H][H]

substituent: molecule, product, reaction enthalpy (eV)
fluoro: FCC#CCCl, FCC=CCCl, -1.946
methylsulfonyl: CS(=O)(=O)CC#CCCl, CS(=O)(=O)CC=CCCl, -1.927
acetoxy: CC(=O)OCC#CCCl, CC(=O)OCC=CCCl, -1.922
carboxy: O=C(O)CC#CCCl, O=C(O)CC=CCCl, -1.906
methylthio: CSCC#CCCl, CSCC=CCCl, -1.903
methoxycarbonyl: COC(=O)CC#CCCl, COC(=O)CC=CCCl, -1.902
methoxy: COCC#CCCl, COCC=CCCl, -1.881
formyl: O=CCC#CCCl, O=CCC=CCCl, -1.860
amino: NCC#CCCl, NCC=CCCl, -1.844
acetyl: CC(=O)CC#CCCl, CC(=O)CC=CCCl, -1.841
methyl: CCC#CCCl, CCC=CCCl, -1.806
hydroxymethyl: OCCC#CCCl, OCCC=CCCl, -1.805
H: CC#CCCl, CC=CCCl, -1.798
ethyl: CCCC#CCCl, CCCC=CCCl, -1.794
tert-butyl: CC(C)(C)CC#CCCl, CC(C)(C)CC=CCCl, -1.766

Proton affinity

substituent: molecule, product, proton affinity (eV)
cyano: C=CCS(=O)(=O)NCC#N, C=CCS(=O)(=[OH+])NCC#N, 8.166
fluoro: C=CCS(=O)(=O)NCF, C=CCS(=O)(=[OH+])NCF, 8.224
chloro: C=CCS(=O)(=O)NCCl, C=CCS(=O)(=[OH+])NCCl, 8.237
nitro: C=CCS(=O)(=O)NC[N+](=O)[O-], C=CCS(=O)(=[OH+])NC[N+](=O)[O-], 8.257
H: C=CCS(=O)(=O)NC, C=CCS(=O)(=[OH+])NC, 8.458
hydroxy: C=CCS(=O)(=O)NCO, C=CCS(=O)(=[OH+])NCO, 8.462
methyl: C=CCS(=O)(=O)NCC, C=CCS(=O)(=[OH+])NCC, 8.528
ethyl: C=CCS(=O)(=O)NCCC, C=CCS(=O)(=[OH+])NCCC, 8.553
isopropyl: C=CCS(=O)(=O)NCC(C)C, C=CCS(=O)(=[OH+])NCC(C)C, 8.559
phenyl: C=CCS(=O)(=O)NCc1ccccc1, C=CCS(=O)(=[OH+])NCc1ccccc1, 8.623
tert-butyl: C=CCS(=O)(=O)NCC(C)(C)C, C=CCS(=O)(=[OH+])NCC(C)(C)C, 8.623
cyclopropyl: C=CCS(=O)(=O)NCC1CC1, C=CCS(=O)(=[OH+])NCC1CC1, 8.636
methoxy: C=CCS(=O)(=O)NCOC, C=CCS(=O)(=[OH+])NCOC, 8.643
methylthio: C=CCS(=O)(=O)NCSC, C=CCS(=O)(=[OH+])NCSC, 8.647
carboxy: C=CCS(=O)(=O)NCC(=O)O, C=CCS(=O)(=[OH+])NCC(=O)O, 8.668
formyl: C=CCS(=O)(=O)NCC=O, C=CCS(=O)(=[OH+])NCC=O, 8.688
methylsulfonyl: C=CCS(=O)(=O)NCS(C)(=O)=O, C=CCS(=O)(=[OH+])NCS(C)(=O)=O, 8.731
hydroxymethyl: C=CCS(=O)(=O)NCCO, C=CCS(=O)(=[OH+])NCCO, 8.881
acetyl: C=CCS(=O)(=O)NCC(C)=O, C=CCS(=O)(=[OH+])NCC(C)=O, 8.901
methoxycarbonyl: C=CCS(=O)(=O)NCC(=O)OC, C=CCS(=O)(=[OH+])NCC(=O)OC, 8.906